**Bonds broken and formed (calculated, gas phase, 298.15 K, bond dissociation enthalpies in kcal/mol, ±0.5 kcal/mol)**

CS(=O)CC(CN)C1CCC1 + CCl -> C + CS(=O)CC(C(N)Cl)C1CCC1; broken H-C in CS(=O)CC(CN)C1CCC1 92.2, C-Cl in CCl 83.6; formed H-C in C 104.7, C-Cl in CS(=O)CC(C(N)Cl)C1CCC1 80.5; ΔH 175.8 - 185.2 = -9.4 kcal/mol

CSCC(O)CN + S -> CSCS + NCCO; broken C-C in CSCC(O)CN 78.1, S-H in S 90.9; formed C-S in CSCS 67.0, C-H in NCCO 93.8; ΔH 169.0 - 160.8 = 8.2 kcal/mol

CSCCCN + [H][H] -> CCN + CSC; broken C-C in CSCCCN 82.0, H-H in [H][H] 104.1; formed C-H in CCN 101.7, C-H in CSC 93.5; ΔH 186.1 - 195.2 = -9.1 kcal/mol

Cc1ccc(C(C)CN)cc1 + N -> Cc1ccc(C(CN)CN)cc1 + [H][H]; broken C-H in Cc1ccc(C(C)CN)cc1 101.4, N-H in N 107.2; formed C-N in Cc1ccc(C(CN)CN)cc1 86.0, H-H in [H][H] 104.1; ΔH 208.6 - 190.1 = 18.5 kcal/mol